Proton affinities, calculated (gas phase, 298.15 K, machine-learned potential, ±3 kJ/mol)

**C=Cc1cccc2ccc(OC(C)=O)cc12**

ion formed: atom, proton affinity (kJ/mol)
C=Cc1cccc2ccc(OC(C)=[OH+])cc12: O, 850.1
C=Cc1cccc2ccc([OH+]C(C)=O)cc12: O, 770.6

**C=Cc1cccc2ccc(OC)cc12**

C=Cc1cccc2ccc([OH+]C)cc12: O, 792.3

**C=Cc1cccc2ccc(S(C)(=O)=O)cc12**

C=Cc1cccc2ccc(S(C)(=O)=[OH+])cc12: O, 843.1

**C=Cc1cccc2ccc(S)cc12**

C=Cc1cccc2ccc([SH2+])cc12: S, 807.6